Computed vibrations (isolated molecules, harmonic)

C#CCC=C=CCC=O, C8H8O:

Frequencies (harmonic, cm-1): 24, 42, 102, 129, 170, 198, 218, 303, 325, 460, 538, 550, 645, 654, 659, 710, 776, 871, 901, 922, 956, 1012, 1046, 1094, 1157, 1223, 1225, 1289, 1321, 1360, 1416, 1445, 1476, 1476, 1784, 2036, 2177, 2928, 3015, 3046, 3078, 3101, 3159, 3167, 3464
Zero-point energy: 3.574 eV
Entropy at 298.15 K (vibrations below 60 cm^-1 counted as 60): 415.5 J/(mol K)
Rotational constants (GHz): 3.541, 0.599, 0.571

C#CCC=C=CCCC#N, C9H9N:

Frequencies (harmonic, cm-1): 38, 61, 61, 111, 130, 200, 225, 286, 323, 346, 373, 496, 521, 535, 644, 651, 655, 703, 825, 866, 892, 912, 949, 964, 1011, 1045, 1080, 1153, 1211, 1224, 1253, 1301, 1339, 1368, 1382, 1460, 1468, 1475, 1490, 2030, 2176, 2296, 3042, 3052, 3066, 3084, 3109, 3118, 3152, 3157, 3464
Zero-point energy: 4.077 eV
Entropy at 298.15 K (vibrations below 60 cm^-1 counted as 60): 434.8 J/(mol K)
Rotational constants (GHz): 2.540, 0.694, 0.579

C#CCC=C=CCS, C7H8S:

Frequencies (harmonic, cm-1): 27, 58, 107, 160, 186, 232, 257, 324, 345, 463, 548, 552, 646, 656, 694, 755, 806, 873, 919, 953, 989, 1033, 1065, 1152, 1206, 1223, 1269, 1303, 1342, 1458, 1476, 1479, 2028, 2177, 2705, 3046, 3067, 3099, 3131, 3159, 3160, 3464
Zero-point energy: 3.322 eV
Entropy at 298.15 K (vibrations below 60 cm^-1 counted as 60): 408.8 J/(mol K)
Rotational constants (GHz): 3.305, 0.621, 0.562